Relaxed molecules, calculated positions (Å). Atoms in the order of the SMILES, hydrogens last

atom  x (Å)  y (Å)  z (Å)
O1    -0.37  0.18   2.35
C2    0.56   0.96   1.60
C3    0.85   0.19   0.34
Si4   -0.74  -0.46  -0.40
C5    -0.37  -0.83  -2.25
F6    0.08   0.26   -2.90
F7    0.59   -1.77  -2.39
F8    -1.44  -1.27  -2.93
H9    -0.63  0.66   3.13
H10   0.13   1.94   1.36
H11   1.47   1.13   2.19
H12   1.36   0.82   -0.39
H13   1.51   -0.66  0.55
H14   -1.80  0.57   -0.42
H15   -1.22  -1.72  0.17

SMILES: OCC[SiH2]C(F)(F)F

atom  x (Å)  y (Å)  z (Å)
C1    1.60   0.83   -1.00
Si2   0.01   0.11   -0.35
C3    -1.46  0.97   -1.10
C4    -0.08  -1.73  -0.68
C5    -0.06  0.39   1.53
O6    -1.34  -0.01  1.98
S7    1.29   -0.42  2.43
H8    1.66   0.71   -2.08
H9    1.67   1.89   -0.78
H10   2.47   0.34   -0.56
H11   -1.43  2.04   -0.90
H12   -1.49  0.82   -2.18
H13   -2.39  0.58   -0.67
H14   -0.19  -1.92  -1.74
H15   0.82   -2.25  -0.35
H16   -0.94  -2.17  -0.17
H17   0.12   1.45   1.74
H18   -1.34  0.01   2.94
H19   1.10   -1.65  1.93

SMILES: C[Si](C)(C)[C@@H](O)S

atom  x (Å)  y (Å)  z (Å)
C1    0.87   -3.31  -0.89
C2    -0.31  -2.43  -0.60
O3    -1.37  -2.48  -1.17
O4    -0.05  -1.57  0.40
C5    -1.09  -0.62  0.64
O6    -2.23  -1.23  1.16
C7    -0.60  0.37   1.68
O8    -0.48  -0.24  2.94
C9    0.76   0.97   1.33
C10   0.77   1.66   0.00
C11   0.28   2.89   -0.32
C12   0.41   3.21   -1.70
C13   1.01   2.20   -2.41
S14   1.40   0.88   -1.40
H15   1.16   -3.84  0.02
H16   1.71   -2.69  -1.20
H17   0.61   -4.02  -1.67
H18   -1.31  -0.12  -0.31
H19   -2.59  -1.77  0.45
H20   -1.35  1.17   1.70
H21   -1.26  -0.78  3.07
H22   1.50   0.18   1.37
H23   1.01   1.69   2.11
H24   -0.16  3.56   0.41
H25   0.09   4.14   -2.15
H26   1.24   2.18   -3.46

SMILES: CC(=O)O[C@@H](O)[C@@H](O)Cc1cccs1